Tautomers (calculated, gas phase, 298.15 K, ±1.4 kJ/mol)

tautomer A	tautomer B	ΔH (A to B) (kJ/mol)	ΔG (A to B) (kJ/mol)
N#CC=C(N)S	N#CCC(N)=S	-31.9	-31.5
N#CCC(=N)S	N#CCC(N)=S	-41.5	-39.7
N=C(S)CC1CC1	NC(=S)CC1CC1	-39.0	-36.1
NC(S)=CC1CC1	NC(=S)CC1CC1	-55.7	-54.1
NC(S)=CC1CCC1	NC(=S)CC1CCC1	-57.5	-56.2
N=C(S)CC1CCC1	NC(=S)CC1CCC1	-35.1	-33.6
NC(S)=CO	NC(=S)CO	-55.1	-52.5
NC(S)C=O	NC(=S)CO	-38.0	-36.3
N=C(S)CO	NC(=S)CO	-34.3	-33.5
N=C(S)COC(F)(F)F	NC(=S)COC(F)(F)F	-44.8	-44.5
NC(S)=COC(F)(F)F	NC(=S)COC(F)(F)F	-58.5	-57.0
N=C(S)C=[N+]([O-])O	NC(=S)C[N+](=O)[O-]	-75.7	-75.5
NC(S)=C[N+](=O)[O-]	NC(=S)C[N+](=O)[O-]	-28.5	-29.4
NC(=S)C=[N+]([O-])O	NC(=S)C[N+](=O)[O-]	-21.9	-23.4
N=C(S)C[N+](=O)[O-]	NC(=S)C[N+](=O)[O-]	-42.9	-42.0
N=C(S)C[SiH3]	NC(=S)C[SiH3]	-38.7	-37.4
NC(S)=C[SiH3]	NC(=S)C[SiH3]	-54.2	-54.1
N=C(S)Cc1ccco1	NC(=S)Cc1ccco1	-39.1	-37.6
NC(S)=Cc1ccco1	NC(=S)Cc1ccco1	-37.4	-37.1
N=C(S)Cc1cccs1	NC(=S)Cc1cccs1	-37.3	-36.0
NC(S)=Cc1cccs1	NC(=S)Cc1cccs1	-44.7	-44.0
C#CCC=C(S)OCO	C#CCCC(=S)OCO	-66.3	-61.6
C#CCCOC(=C)S	C#CCCOC(C)=S	-61.2	-62.3